## Bond lengths and angles (computed, gas phase, atoms numbered as in the SMILES, hydrogens last)

### [N-]=[N+]=N/C=C\CC1CC1

| bond | length (Å) |
| --- | --- |
| N1=N2 | 1.134 |
| N2=N3 | 1.234 |
| N3-C4 | 1.418 |
| C4=C5 | 1.334 |
| C5-C6 | 1.496 |
| C6-C7 | 1.509 |
| C7-C8 | 1.499 |
| C8-C9 | 1.506 |
| C9-C7 | 1.502 |
| C4-H10 | 1.083 |
| C5-H11 | 1.082 |
| C6-H12 | 1.090 |
| C6-H13 | 1.095 |
| C7-H14 | 1.082 |
| C8-H15 | 1.079 |
| C8-H16 | 1.080 |
| C9-H17 | 1.081 |
| C9-H18 | 1.079 |

| angle | value (degrees) |
| --- | --- |
| N1-N2-N3 | 173.3 |
| N2-N3-C4 | 115.3 |
| N3-C4-C5 | 121.1 |
| C4-C5-C6 | 125.5 |
| C5-C6-C7 | 111.7 |
| C6-C7-C8 | 119.5 |
| C6-C7-C9 | 119.1 |
| C8-C7-C9 | 60.3 |
| C7-C8-C9 | 60.0 |
| C8-C9-C7 | 59.8 |

### [SiH3]/C=C\CS

| bond | length (Å) |
| --- | --- |
| Si1-C2 | 1.862 |
| C2=C3 | 1.341 |
| C3-C4 | 1.491 |
| C4-S5 | 1.819 |
| Si1-H6 | 1.478 |
| Si1-H7 | 1.477 |
| Si1-H8 | 1.475 |
| C2-H9 | 1.085 |
| C3-H10 | 1.085 |
| C4-H11 | 1.090 |
| C4-H12 | 1.088 |
| S5-H13 | 1.338 |

| angle | value (degrees) |
| --- | --- |
| Si1-C2-C3 | 125.5 |
| C2-C3-C4 | 124.6 |
| C3-C4-S5 | 111.9 |

### [SiH3]C/C=C/CCl

| bond | length (Å) |
| --- | --- |
| Si1-C2 | 1.879 |
| C2-C3 | 1.493 |
| C3=C4 | 1.335 |
| C4-C5 | 1.485 |
| C5-Cl6 | 1.800 |
| Si1-H7 | 1.476 |
| Si1-H8 | 1.477 |
| Si1-H9 | 1.475 |
| C2-H10 | 1.093 |
| C2-H11 | 1.091 |
| C3-H12 | 1.086 |
| C4-H13 | 1.084 |
| C5-H14 | 1.086 |
| C5-H15 | 1.086 |

| angle | value (degrees) |
| --- | --- |
| Si1-C2-C3 | 111.3 |
| C2-C3-C4 | 124.9 |
| C3-C4-C5 | 122.7 |
| C4-C5-Cl6 | 110.9 |